Acidities of NCC(O)CC=O, calculated (gas phase, 298.15 K, from a machine-learned potential, ±0.019 eV)

ion formed: atom, deprotonation enthalpy (eV)
- NCC(O)[CH-]C=O: C, 15.269
- NCC([O-])CC=O: O, 15.679